Calculated electron affinities of radicals (isolated molecules, 298.15 K, ±0.7 kcal/mol)

radical                                     anion                                        electron affinity (kcal/mol)
COC(=O)c1cccc(C#CC2(N[NH])CCC(C(C)C)CC2)n1  COC(=O)c1cccc(C#CC2(N[NH-])CCC(C(C)C)CC2)n1  10.8
COC(=O)c1cccc(C#CC2([N]N)CCC(C(C)C)CC2)n1   COC(=O)c1cccc(C#CC2([N-]N)CCC(C(C)C)CC2)n1   16.0
COC(=O)c1ccc(NC(=O)C2CCC[N]C2)cc1           COC(=O)c1ccc(NC(=O)C2CCC[N-]C2)cc1           32.6
[CH2]C(=O)Nc1cc(OC)ccc1C(=O)OC              [CH2-]C(=O)Nc1cc(OC)ccc1C(=O)OC              47.3
COC(=O)c1ccc(NC(=O)[C]2CCCNC2)cc1           COC(=O)c1ccc(NC(=O)[C-]2CCCNC2)cc1           47.5
COC(=O)c1ccc(OC)cc1[N]C(C)=O                COC(=O)c1ccc(OC)cc1[N-]C(C)=O                67.8
COC(=O)c1ccc([N]C(=O)C2CCCNC2)cc1           COC(=O)c1ccc([N-]C(=O)C2CCCNC2)cc1           71.9
COC(=O)c1ccc([N]C(=O)c2ncon2)cc1C(F)(F)F    COC(=O)c1ccc([N-]C(=O)c2ncon2)cc1C(F)(F)F    84.9